Computed bond lengths and angles (isolated molecules, atoms numbered as in the SMILES, hydrogens last):

CSCSCO:

bond: length (Å)
C1-S2: 1.799
S2-C3: 1.810
C3-S4: 1.804
S4-C5: 1.813
C5-O6: 1.399

angle: value (degrees)
C1-S2-C3: 99.6
S2-C3-S4: 116.5
C3-S4-C5: 99.1
S4-C5-O6: 115.0

C/N=C(\COc1ccccc1)c1ccccc1:

bond: length (Å)
C1-N2: 1.455
N2=C3: 1.277
C3-C4: 1.521
C4-O5: 1.413
O5-C6: 1.365
C6:C7: 1.391
C7:C8: 1.395
C8:C9: 1.386
C9:C10: 1.394
C10:C11: 1.384
C3-C12: 1.484
C12:C13: 1.396
C13:C14: 1.387
C14:C15: 1.392
C15:C16: 1.390
C16:C17: 1.390
C11:C6: 1.395
C17:C12: 1.396

angle: value (degrees)
C1-N2-C3: 119.5
N2-C3-C4: 123.6
N2-C3-C12: 118.1
C4-C3-C12: 118.3
C3-C4-O5: 114.4
C4-O5-C6: 117.4
O5-C6-C7: 124.5
O5-C6-C11: 115.3
C7-C6-C11: 120.2
C6-C7-C8: 119.2
C7-C8-C9: 121.0
C8-C9-C10: 119.2
C9-C10-C11: 120.5
C10-C11-C6: 119.9

C#CC(=O)n1cnnc1COC:

bond: length (Å)
C1#C2: 1.205
C2-C3: 1.450
C3=O4: 1.202
C3-N5: 1.404
N5:C6: 1.380
C6:N7: 1.294
N7:N8: 1.395
N8:C9: 1.298
C9-C10: 1.484
C10-O11: 1.409
O11-C12: 1.412
C9:N5: 1.386

angle: value (degrees)
C1-C2-C3: 177.9
C2-C3-O4: 123.2
C2-C3-N5: 114.1
O4-C3-N5: 122.7
C3-N5-C6: 127.8
C3-N5-C9: 128.2
C6-N5-C9: 103.9
N5-C6-N7: 111.0
C6-N7-N8: 107.1
N7-N8-C9: 108.0
N8-C9-C10: 125.3
N8-C9-N5: 110.0
C10-C9-N5: 124.7
C9-C10-O11: 107.8

C=C[C@H]1CC[C@H](NC)C[C@H]1C(F)(F)F:

bond: length (Å)
C1=C2: 1.332
C2-C3: 1.502
C3-C4: 1.538
C4-C5: 1.525
C5-C6: 1.528
C6-N7: 1.461
N7-C8: 1.455
C6-C9: 1.526
C9-C10: 1.529
C10-C11: 1.510
C11-F12: 1.339
C11-F13: 1.345
C11-F14: 1.339
C10-C3: 1.540

angle: value (degrees)
C1-C2-C3: 123.4
C2-C3-C4: 111.4
C2-C3-C10: 114.0
C4-C3-C10: 107.8
C3-C4-C5: 112.4
C4-C5-C6: 111.8
C5-C6-N7: 111.0
C5-C6-C9: 109.7
N7-C6-C9: 108.9
C6-N7-C8: 113.7
C6-C9-C10: 111.2
C9-C10-C11: 110.6
C9-C10-C3: 112.4
C11-C10-C3: 113.1